# Bond dissociation enthalpies of C1CC2CCSCOC23CCCNC3C1, computed (gas phase, 298.15 K, from a machine-learned potential, ±0.6 kcal/mol)

bond	radicals formed	bond dissociation enthalpy (kcal/mol)
C-H	[CH]1CC2CCSCOC23CCCNC3C1 + [H]	98.4
C-H	[CH]1CCC2NCCCC23OCSCCC13 + [H]	99.2
C-H	C1C[C]2CCSCOC23CCCNC3C1 + [H]	93.2
C-H	[CH]1CSCOC23CCCNC2CCCC13 + [H]	94.7
C-H	[CH]1CC2CCCC3NCCCC23OCS1 + [H]	90.6
C-H	[CH]1OC23CCCNC2CCCC3CCS1 + [H]	93.2
C-H	[CH]1CCNC2CCCC3CCSCOC132 + [H]	97.0
C-H	[CH]1CNC2CCCC3CCSCOC32C1 + [H]	99.5
C-H	[CH]1CCC23OCSCCC2CCCC3N1 + [H]	92.7
N-H	C1CC2CCSCOC23CCC[N]C3C1 + [H]	95.5
C-H	C1C[C]2NCCCC23OCSCCC3C1 + [H]	93.9
C-H	[CH]1CCC2CCSCOC23CCCNC13 + [H]	97.8